Calculated bond lengths and angles (isolated molecules, atoms numbered as in the SMILES, hydrogens last)

C=C(C)/C(O)=C/C(=O)CC1CCC1:

bond: length (Å)
C1=C2: 1.339
C2-C3: 1.500
C2-C4: 1.472
C4-O5: 1.329
C4=C6: 1.366
C6-C7: 1.446
C7=O8: 1.238
C7-C9: 1.510
C9-C10: 1.509
C10-C11: 1.545
C11-C12: 1.545
C12-C13: 1.545
C13-C10: 1.544
C1-H14: 1.081
C1-H15: 1.079
C3-H16: 1.090
C3-H17: 1.090
C3-H18: 1.087
O5-H19: 0.991
C6-H20: 1.077
C9-H21: 1.095
C9-H22: 1.095
C10-H23: 1.090
C11-H24: 1.091
C11-H25: 1.088
C12-H26: 1.089
C12-H27: 1.087
C13-H28: 1.092
C13-H29: 1.086

angle: value (degrees)
C1-C2-C3: 122.2
C1-C2-C4: 119.5
C3-C2-C4: 118.3
C2-C4-O5: 115.3
C2-C4-C6: 123.1
O5-C4-C6: 121.6
C4-C6-C7: 121.1
C6-C7-O8: 122.0
C6-C7-C9: 117.7
O8-C7-C9: 120.4
C7-C9-C10: 113.9
C9-C10-C11: 118.1
C9-C10-C13: 119.0
C11-C10-C13: 88.2

C=C(C)/C(O)=C\C(=O)CC1CCC1:

bond: length (Å)
C1=C2: 1.336
C2-C3: 1.499
C2-C4: 1.486
C4-O5: 1.359
C4=C6: 1.346
C6-C7: 1.466
C7=O8: 1.220
C7-C9: 1.516
C9-C10: 1.508
C10-C11: 1.545
C11-C12: 1.545
C12-C13: 1.544
C13-C10: 1.544
C1-H14: 1.082
C1-H15: 1.081
C3-H16: 1.087
C3-H17: 1.091
C3-H18: 1.088
O5-H19: 0.962
C6-H20: 1.082
C9-H21: 1.096
C9-H22: 1.095
C10-H23: 1.090
C11-H24: 1.091
C11-H25: 1.088
C12-H26: 1.087
C12-H27: 1.089
C13-H28: 1.092
C13-H29: 1.086

angle: value (degrees)
C1-C2-C3: 123.5
C1-C2-C4: 118.6
C3-C2-C4: 117.7
C2-C4-O5: 114.6
C2-C4-C6: 127.7
O5-C4-C6: 117.7
C4-C6-C7: 124.4
C6-C7-O8: 123.7
C6-C7-C9: 115.1
O8-C7-C9: 121.2
C7-C9-C10: 113.4
C9-C10-C11: 118.6
C9-C10-C13: 118.9
C11-C10-C13: 88.1

O=[N+]([O-])c1ccc([C@@H]2N[C@@H]2C2CCC2)cc1:

bond: length (Å)
O1=N2: 1.223
N2-O3: 1.222
N2-C4: 1.467
C4:C5: 1.387
C5:C6: 1.386
C6:C7: 1.397
C7-C8: 1.486
C8-N9: 1.467
N9-C10: 1.469
C10-C11: 1.491
C11-C12: 1.546
C12-C13: 1.545
C13-C14: 1.545
C7:C15: 1.394
C15:C16: 1.388
C16:C4: 1.386
C10-C8: 1.492
C14-C11: 1.546
C5-H17: 1.078
C6-H18: 1.082
C8-H19: 1.084
N9-H20: 1.012
C10-H21: 1.086
C11-H22: 1.090
C12-H23: 1.087
C12-H24: 1.091
C13-H25: 1.089
C13-H26: 1.087
C14-H27: 1.091
C14-H28: 1.088
C15-H29: 1.080
C16-H30: 1.078

angle: value (degrees)
O1-N2-O3: 124.7
O1-N2-C4: 117.6
O3-N2-C4: 117.7
N2-C4-C5: 118.8
N2-C4-C16: 118.9
C5-C4-C16: 122.2
C4-C5-C6: 118.3
C5-C6-C7: 120.8
C6-C7-C8: 119.1
C6-C7-C15: 119.4
C8-C7-C15: 121.5
C7-C8-N9: 117.4
C7-C8-C10: 121.9
N9-C8-C10: 59.5

CC(=O)Nc1cnc(S(=O)(=O)CP(C)C)nn1:

bond: length (Å)
C1-C2: 1.505
C2=O3: 1.211
C2-N4: 1.380
N4-C5: 1.384
C5:C6: 1.412
C6:N7: 1.318
N7:C8: 1.333
C8-S9: 1.798
S9=O10: 1.430
S9=O11: 1.431
S9-C12: 1.765
C12-P13: 1.857
P13-C14: 1.832
P13-C15: 1.836
C8:N16: 1.320
N16:N17: 1.328
N17:C5: 1.329
C1-H18: 1.089
C1-H19: 1.085
C1-H20: 1.088
N4-H21: 1.008
C6-H22: 1.078
C12-H23: 1.088
C12-H24: 1.093
C14-H25: 1.088
C14-H26: 1.089
C14-H27: 1.091
C15-H28: 1.090
C15-H29: 1.091
C15-H30: 1.089

angle: value (degrees)
C1-C2-O3: 123.2
C1-C2-N4: 114.1
O3-C2-N4: 122.7
C2-N4-C5: 127.6
N4-C5-C6: 125.2
N4-C5-N17: 113.2
C6-C5-N17: 121.6
C5-C6-N7: 119.2
C6-N7-C8: 115.3
N7-C8-S9: 116.0
N7-C8-N16: 127.6
S9-C8-N16: 116.3
C8-S9-O10: 107.6
C8-S9-O11: 106.7

CC(=O)OCC(=O)/N=C\c1ccncc1:

bond: length (Å)
C1-C2: 1.494
C2=O3: 1.205
C2-O4: 1.349
O4-C5: 1.414
C5-C6: 1.521
C6=O7: 1.205
C6-N8: 1.393
N8=C9: 1.271
C9-C10: 1.476
C10:C11: 1.394
C11:C12: 1.389
C12:N13: 1.337
N13:C14: 1.334
C14:C15: 1.388
C15:C10: 1.394
C1-H16: 1.089
C1-H17: 1.086
C1-H18: 1.084
C5-H19: 1.091
C5-H20: 1.086
C9-H21: 1.089
C11-H22: 1.080
C12-H23: 1.082
C14-H24: 1.082
C15-H25: 1.082

angle: value (degrees)
C1-C2-O3: 125.8
C1-C2-O4: 111.2
O3-C2-O4: 123.0
C2-O4-C5: 114.9
O4-C5-C6: 111.0
C5-C6-O7: 123.4
C5-C6-N8: 112.2
O7-C6-N8: 123.9
C6-N8-C9: 126.9
N8-C9-C10: 130.1
C9-C10-C11: 124.9
C9-C10-C15: 117.2
C11-C10-C15: 117.9
C10-C11-C12: 118.3

O[C@@H](c1nnc2c(n1)CCCC2)[C@H]1CC[C@@H](F)C1:

bond: length (Å)
O1-C2: 1.411
C2-C3: 1.508
C3:N4: 1.326
N4:N5: 1.331
N5:C6: 1.326
C6:C7: 1.409
C7:N8: 1.322
C7-C9: 1.500
C9-C10: 1.524
C10-C11: 1.524
C11-C12: 1.524
C2-C13: 1.539
C13-C14: 1.546
C14-C15: 1.532
C15-C16: 1.513
C16-F17: 1.407
C16-C18: 1.517
N8:C3: 1.339
C18-C13: 1.547
C12-C6: 1.502
O1-H19: 0.966
C2-H20: 1.092
C9-H21: 1.094
C9-H22: 1.089
C10-H23: 1.089
C10-H24: 1.093
C11-H25: 1.089
C11-H26: 1.093
C12-H27: 1.093
C12-H28: 1.089
C13-H29: 1.090
C14-H30: 1.088
C14-H31: 1.089
C15-H32: 1.088
C15-H33: 1.092
C16-H34: 1.088
C18-H35: 1.089
C18-H36: 1.090

angle: value (degrees)
O1-C2-C3: 110.6
O1-C2-C13: 109.4
C3-C2-C13: 112.3
C2-C3-N4: 115.7
C2-C3-N8: 118.6
N4-C3-N8: 125.7
C3-N4-N5: 119.0
N4-N5-C6: 118.6
N5-C6-C7: 120.8
N5-C6-C12: 117.1
C7-C6-C12: 122.1
C6-C7-N8: 120.2
C6-C7-C9: 121.7
N8-C7-C9: 118.2